## Computed conformers (isolated molecules, atoms numbered as in the SMILES, hydrogens last, from a machine-learned potential, ±0.4 kJ/mol)

### C=CCC(C)(C)c1ncc(CCN)c(C(=O)OC)c1F

conformer  shape                                                                                            relative energy (kJ/mol)
1          C1-C2-C3-C4 117°; C2-C3-C4-C5 -172°; C3-C4-C7-N8 5°; C9-C10-C11-C12 107°; C10-C11-C12-N13 -61°   0.00
2          C1-C2-C3-C4 116°; C2-C3-C4-C5 -54°; C3-C4-C7-N8 7°; C9-C10-C11-C12 107°; C10-C11-C12-N13 180°    1.04
3          C1-C2-C3-C4 -115°; C2-C3-C4-C5 60°; C3-C4-C7-N8 115°; C9-C10-C11-C12 105°; C10-C11-C12-N13 -61°  1.26
4          C1-C2-C3-C4 -115°; C2-C3-C4-C5 53°; C3-C4-C7-N8 -6°; C9-C10-C11-C12 90°; C10-C11-C12-N13 -178°   2.23
5          C1-C2-C3-C4 115°; C2-C3-C4-C5 59°; C3-C4-C7-N8 -2°; C9-C10-C11-C12 106°; C10-C11-C12-N13 177°    3.04

### CC(=O)N[C@@H](C)NCc1ccc(Br)nn1

conformer  shape                                                                                                                      relative energy (kJ/mol)
1          C1-C2-N4-C5 178°; C2-N4-C5-C6 175°; N4-C5-N7-C8 -64°; C5-N7-C8-C9 64°; N7-C8-C9-C10 71°                                    0.00
2          C1-C2-N4-C5 -177°; C2-N4-C5-C6 -72°; N4-C5-N7-C8 55°; C5-N7-C8-C9 169°; N7-C8-C9-C10 -28°; hydrogen bond N7-H···O3 2.27 Å  10.51
3          C1-C2-N4-C5 178°; C2-N4-C5-C6 141°; N4-C5-N7-C8 72°; C5-N7-C8-C9 164°; N7-C8-C9-C10 150°                                   12.00
4          C1-C2-N4-C5 175°; C2-N4-C5-C6 108°; N4-C5-N7-C8 87°; C5-N7-C8-C9 -65°; N7-C8-C9-C10 107°                                   12.03
5          C1-C2-N4-C5 -174°; C2-N4-C5-C6 84°; N4-C5-N7-C8 80°; C5-N7-C8-C9 -177°; N7-C8-C9-C10 70°                                   15.13

### NC(=O)CNC(=O)NCCO

conformer  shape                                                                                                                                                      relative energy (kJ/mol)
1          H12-N1-C2-O3 -171°; N1-C2-C4-N5 -76°; C2-C4-N5-C6 80°; C4-N5-C6-O7 9°; N5-C6-N8-C9 -168°; hydrogen bond N1-H···O7 2.10 Å; hydrogen bond O11-H···O7 1.86 Å  0.00
2          H12-N1-C2-O3 1°; N1-C2-C4-N5 -174°; C2-C4-N5-C6 -161°; C4-N5-C6-O7 -12°; N5-C6-N8-C9 165°; hydrogen bond O11-H···O7 1.84 Å                                 0.10
3          H12-N1-C2-O3 173°; N1-C2-C4-N5 71°; C2-C4-N5-C6 -80°; C4-N5-C6-O7 -5°; N5-C6-N8-C9 170°; hydrogen bond N1-H···O7 2.03 Å                                    0.62
4          H12-N1-C2-O3 161°; N1-C2-C4-N5 151°; C2-C4-N5-C6 -75°; C4-N5-C6-O7 -13°; N5-C6-N8-C9 -176°; hydrogen bond O11-H···O7 1.87 Å                                3.01
5          H12-N1-C2-O3 -174°; N1-C2-C4-N5 -71°; C2-C4-N5-C6 79°; C4-N5-C6-O7 6°; N5-C6-N8-C9 -173°; hydrogen bond N1-H···O7 2.02 Å                                   3.25

### CCO[C@@H](COc1nnc[nH]1)N(C)C(C)C

conformer  shape                                                                                                                       relative energy (kJ/mol)
1          C1-C2-O3-C4 -173°; C2-O3-C4-C5 154°; O3-C4-C5-O6 159°; C4-C5-O6-C7 62°; C5-O6-C7-N8 8°                                      0.00
2          C1-C2-O3-C4 -177°; C2-O3-C4-C5 102°; O3-C4-C5-O6 170°; C4-C5-O6-C7 68°; C5-O6-C7-N8 7°                                      1.84
3          C1-C2-O3-C4 -179°; C2-O3-C4-C5 166°; O3-C4-C5-O6 -70°; C4-C5-O6-C7 -176°; C5-O6-C7-N8 5°                                    6.16
4          C1-C2-O3-C4 -180°; C2-O3-C4-C5 167°; O3-C4-C5-O6 -75°; C4-C5-O6-C7 104°; C5-O6-C7-N8 136°; hydrogen bond N11-H···O3 1.97 Å  9.55
5          C1-C2-O3-C4 114°; C2-O3-C4-C5 169°; O3-C4-C5-O6 -178°; C4-C5-O6-C7 -174°; C5-O6-C7-N8 1°                                    11.54

### CC(C)(C)/C=N\C(=O)Cc1ccc([N+](=O)[O-])cc1

conformer  shape                                                                                            relative energy (kJ/mol)
1          C1-C2-C5-N6 115°; C5-N6-C7-O8 83°; N6-C7-C9-C10 42°; C7-C9-C10-C11 102°; C12-C13-N14-O15 -179°   0.00
2          C1-C2-C5-N6 37°; C5-N6-C7-O8 77°; N6-C7-C9-C10 158°; C7-C9-C10-C11 66°; C12-C13-N14-O15 -179°    3.79
3          C1-C2-C5-N6 36°; C5-N6-C7-O8 77°; N6-C7-C9-C10 162°; C7-C9-C10-C11 -110°; C12-C13-N14-O15 -178°  3.91
4          C1-C2-C5-N6 33°; C5-N6-C7-O8 76°; N6-C7-C9-C10 148°; C7-C9-C10-C11 -116°; C12-C13-N14-O15 1°     3.93

### C[S@@](=O)[C@H]1NC(=O)[C@@H]1C=O

conformer  shape                                  relative energy (kJ/mol)
1          C1-S2-C4-N5 -179°; C6-C8-C9-O10 -116°  0.00
2          C1-S2-C4-N5 74°; C6-C8-C9-O10 -92°     10.87